Enthalpies of isomers, calculated (isolated molecules, 298.15 K)

**C14H16O (±0.2 kcal/mol)**

isomer: ΔH relative to the lowest isomer listed (kcal/mol)
C=CC[C@@H]1CC[C@H](c2ccccc2)C1=O: 0.1
C=CC[C@@H]1CC[C@@H](c2ccccc2)C1=O: 0.0

**C8H14B2FN3O7 (±0.3 kcal/mol)**

C#C[C@@H]1C[C@](NN)(B(O/C=N/O)OB(O)O)[C@H](O)[C@@]1(O)F: 2.0
C#C[C@@H]1C[C@@](NN)(B(O/C=N\O)OB(O)O)[C@@H](O)[C@@]1(O)F: 0.0
C#C[C@@H]1C[C@@](NN)(B(O/C=N\O)OB(O)O)[C@@H](O)[C@]1(O)F: 3.0
C#C[C@@H]1C[C@@](NN)(B(O/C=N/O)OB(O)O)[C@@H](O)[C@@]1(O)F: 1.5

**C13H13NO (±0.7 kcal/mol)**

C=C(CO/C=C\C)c1ccc(C#N)cc1: 11.1
C=C(/C=C/CCO)c1ccc(C#N)cc1: 2.2
C#C/C=C\CO[C@@H](C=C)c1ccncc1: 55.0
C=C(/C=C/c1ccc(C#N)cc1)CCO: 0.0
C=C(/C=C/c1ccc(C#N)cc1)COC: 10.7
C=C(/C=C/CC#N)c1ccc(OC)cc1: 10.0